Calculated bonds broken and formed (isolated molecules, 298.15 K, bond dissociation enthalpies in kJ/mol, machine-learned potential, ±2 kJ/mol)

CC(=O)NN1CC(C=O)CC1=O + hydrogen fluoride, F → O=CC1CC(=O)N(F)C1 + acetamide, CC(N)=O; broken N-N in CC(=O)NN1CC(C=O)CC1=O 346.7, F-H in hydrogen fluoride, F 570.3; formed N-F in O=CC1CC(=O)N(F)C1 292.9, N-H in acetamide, CC(N)=O 466.9; ΔH 917.0 - 759.8 = 157.2 kJ/mol